Calculated bonds broken and formed (gas phase, 298.15 K, bond dissociation enthalpies in kJ/mol, ±2 kJ/mol)

N#Cc1cc(Cl)c[nH]1 + CCl (chloromethane) → C (methane) + N#Cc1[nH]cc(Cl)c1Cl: ΔH -3 kJ/mol
  broken: H-C in N#Cc1cc(Cl)c[nH]1 511, C-Cl in CCl (chloromethane) 350
  formed: H-C in C (methane) 438, C-Cl in N#Cc1[nH]cc(Cl)c1Cl 426